Bond lengths and angles (computed, isolated molecules, atoms numbered as in the SMILES, hydrogens last)

CS[C@H]1CCN(C(C)=O)C(=O)C1:

bond: length (Å)
C1-S2: 1.800
S2-C3: 1.808
C3-C4: 1.515
C4-C5: 1.514
C5-N6: 1.473
N6-C7: 1.415
C7-C8: 1.500
C7=O9: 1.212
N6-C10: 1.394
C10=O11: 1.212
C10-C12: 1.517
C12-C3: 1.518
C1-H13: 1.088
C1-H14: 1.087
C1-H15: 1.087
C3-H16: 1.094
C4-H17: 1.090
C4-H18: 1.092
C5-H19: 1.085
C5-H20: 1.092
C8-H21: 1.086
C8-H22: 1.085
C8-H23: 1.086
C12-H24: 1.095
C12-H25: 1.087

angle: value (degrees)
C1-S2-C3: 100.1
S2-C3-C4: 114.1
S2-C3-C12: 107.5
C4-C3-C12: 108.0
C3-C4-C5: 109.7
C4-C5-N6: 112.5
C5-N6-C7: 114.2
C5-N6-C10: 121.9
C7-N6-C10: 123.1
N6-C7-C8: 119.9
N6-C7-O9: 118.3
C8-C7-O9: 121.7
N6-C10-O11: 122.9
N6-C10-C12: 117.7

CC(=O)CC#CCS:

bond: length (Å)
C1-C2: 1.503
C2=O3: 1.208
C2-C4: 1.529
C4-C5: 1.459
C5#C6: 1.206
C6-C7: 1.455
C7-S8: 1.823
C1-H9: 1.090
C1-H10: 1.090
C1-H11: 1.085
C4-H12: 1.088
C4-H13: 1.094
C7-H14: 1.089
C7-H15: 1.087
S8-H16: 1.337

angle: value (degrees)
C1-C2-O3: 122.8
C1-C2-C4: 117.2
O3-C2-C4: 119.9
C2-C4-C5: 113.4
C4-C5-C6: 177.4
C5-C6-C7: 178.4
C6-C7-S8: 112.9

CN([C@@H]1CC[C@H](/C=N\c2nnc[nH]2)CC1)[C@H]1CCCC[C@H]1CN:

bond: length (Å)
C1-N2: 1.454
N2-C3: 1.474
C3-C4: 1.539
C4-C5: 1.529
C5-C6: 1.533
C6-C7: 1.494
C7=N8: 1.281
N8-C9: 1.385
C9:N10: 1.315
N10:N11: 1.381
N11:C12: 1.307
C12:N13: 1.356
C6-C14: 1.526
C14-C15: 1.527
N2-C16: 1.476
C16-C17: 1.534
C17-C18: 1.526
C18-C19: 1.520
C19-C20: 1.521
C20-C21: 1.533
C21-C22: 1.533
C22-N23: 1.466
C15-C3: 1.543
C21-C16: 1.549
N13:C9: 1.364
C1-H24: 1.085
C1-H25: 1.087
C1-H26: 1.101
C3-H27: 1.087
C4-H28: 1.091
C4-H29: 1.093
C5-H30: 1.090
C5-H31: 1.092
C6-H32: 1.092
C7-H33: 1.090
C12-H34: 1.075
N13-H35: 1.004
C14-H36: 1.093
C14-H37: 1.093
C15-H38: 1.092
C15-H39: 1.094
C16-H40: 1.107
C17-H41: 1.090
C17-H42: 1.090
C18-H43: 1.095
C18-H44: 1.091
C19-H45: 1.090
C19-H46: 1.091
C20-H47: 1.095
C20-H48: 1.092
C21-H49: 1.094
C22-H50: 1.092
C22-H51: 1.095
N23-H52: 1.012
N23-H53: 1.013

angle: value (degrees)
C1-N2-C3: 113.5
C1-N2-C16: 110.1
C3-N2-C16: 114.7
N2-C3-C4: 112.5
N2-C3-C15: 116.2
C4-C3-C15: 111.8
C3-C4-C5: 117.7
C4-C5-C6: 110.8
C5-C6-C7: 109.5
C5-C6-C14: 109.4
C7-C6-C14: 110.7
C6-C7-N8: 129.9
C7-N8-C9: 121.4
N8-C9-N10: 132.2